Calculated torsional profiles (gas phase, the rest relaxed at each angle, atoms numbered as in the SMILES, hydrogens last, machine-learned potential, ±0.4 kJ/mol):

O=C(Br)C[C@@H]1CO1:

O1-C2-C4-C5 angle (degrees): torsional energy (kJ/mol)
0: 0.0
15: 1.2
30: 3.7
45: 6.2
60: 7.1
75: 5.7
90: 3.5
105: 2.1
120: 2.1
135: 3.5
150: 5.4
165: 7.1
180: 7.6
195: 6.8
210: 5.1
225: 3.4
240: 2.2
255: 1.8
270: 2.3
285: 3.6
300: 5.0
315: 4.7
330: 2.7
345: 0.7

C=C(C)C1=CC1:

C1-C2-C4-C5 angle (degrees): torsional energy (kJ/mol)
0: 10.3
15: 10.4
30: 11.1
45: 12.4
60: 14.5
75: 17.2
90: 20.3
105: 21.8
120: 14.2
135: 7.9
150: 3.4
165: 0.8
180: 0.0
195: 0.8
210: 3.4
225: 7.9
240: 14.2
255: 21.8
270: 20.3
285: 17.2
300: 14.5
315: 12.4
330: 11.1
345: 10.4

C=CC1=CC1:

C1-C2-C3-C4 angle (degrees): torsional energy (kJ/mol)
0: 9.8
15: 10.1
30: 11.0
45: 12.6
60: 15.0
75: 17.9
90: 21.2
105: 21.2
120: 13.7
135: 7.6
150: 3.3
165: 0.8
180: 0.0
195: 0.8
210: 3.3
225: 7.6
240: 13.7
255: 21.2
270: 21.2
285: 17.9
300: 15.0
315: 12.6
330: 11.0
345: 10.1

N#C/C=C/C=C/N:

C3-C4-C5-C6 angle (degrees): torsional energy (kJ/mol)
0: 15.8
15: 14.7
30: 14.4
45: 17.0
60: 22.8
75: 30.2
90: 36.2
105: 37.0
120: 29.3
135: 18.2
150: 8.5
165: 2.2
180: 0.0
195: 2.2
210: 8.5
225: 18.2
240: 29.3
255: 37.0
270: 36.2
285: 30.2
300: 22.8
315: 17.0
330: 14.4
345: 14.7

O=C1C[C@@H]1O:

C3-C4-O5-H9 angle (degrees): torsional energy (kJ/mol)
0: 11.5
15: 11.2
30: 9.5
45: 7.0
60: 4.7
75: 3.5
90: 3.9
105: 5.6
120: 8.2
135: 10.0
150: 10.1
165: 8.2
180: 5.3
195: 2.5
210: 0.6
225: 0.0
240: 0.5
255: 1.5
270: 2.7
285: 3.9
300: 5.3
315: 7.0
330: 8.9
345: 10.6